Bond lengths and angles of CC(=O)c1cccc(CO)c1C(N)=O, calculated (isolated molecules, atoms numbered as in the SMILES, hydrogens last):

| bond | length (Å) |
| --- | --- |
| C1-C2 | 1.503 |
| C2=O3 | 1.216 |
| C2-C4 | 1.501 |
| C4:C5 | 1.396 |
| C5:C6 | 1.386 |
| C6:C7 | 1.387 |
| C7:C8 | 1.392 |
| C8-C9 | 1.511 |
| C9-O10 | 1.412 |
| C8:C11 | 1.404 |
| C11-C12 | 1.508 |
| C12-N13 | 1.347 |
| C12=O14 | 1.226 |
| C11:C4 | 1.404 |
| C1-H15 | 1.085 |
| C1-H16 | 1.091 |
| C1-H17 | 1.089 |
| C5-H18 | 1.081 |
| C6-H19 | 1.080 |
| C7-H20 | 1.082 |
| C9-H21 | 1.094 |
| C9-H22 | 1.089 |
| O10-H23 | 0.967 |
| N13-H24 | 1.006 |
| N13-H25 | 1.008 |

| angle | value (degrees) |
| --- | --- |
| C1-C2-O3 | 121.4 |
| C1-C2-C4 | 117.1 |
| O3-C2-C4 | 121.4 |
| C2-C4-C5 | 116.8 |
| C2-C4-C11 | 123.5 |
| C5-C4-C11 | 119.6 |
| C4-C5-C6 | 120.6 |
| C5-C6-C7 | 119.5 |
| C6-C7-C8 | 121.1 |
| C7-C8-C9 | 118.9 |
| C7-C8-C11 | 119.4 |
| C9-C8-C11 | 121.7 |
| C8-C9-O10 | 112.0 |
| C8-C11-C12 | 116.8 |